Computed reaction thermochemistry (isolated molecules, 298.15 K, machine-learned potential, ±0.6 kcal/mol)

reaction	type	ΔH (kcal/mol)
C#Cn1ccc(OC)n1 + nitric acid (O[N+](=O)[O-]) ⇌ C#Cn1cc([N+](=O)[O-])c(OC)n1 + water (O)	nitration of the aromatic ring with nitric acid	-23.9
C#Cn1ccc(OC)n1 + hydrogen ([H][H]) ⇌ C=Cn1ccc(OC)n1	hydrogenation of the C#C bond to C=C	-52.4
C#Cn1ccc(OC)n1 + chlorine (ClCl) ⇌ C#Cn1cc(Cl)c(OC)n1 + hydrogen chloride (Cl)	chlorination of the aromatic ring	-24.4
C#Cn1ccc(OC)n1 + chlorine (ClCl) ⇌ C#Cn1nc(OC)cc1Cl + hydrogen chloride (Cl)	chlorination of the aromatic ring	-25.6
C#Cn1ccc(OC)n1 + nitric acid (O[N+](=O)[O-]) ⇌ C#Cn1nc(OC)cc1[N+](=O)[O-] + water (O)	nitration of the aromatic ring with nitric acid	-20.7
C#Cn1ccc(OC)n1 + chlorine (ClCl) ⇌ C#Cn1ccc(OCCl)n1 + hydrogen chloride (Cl)	chlorination of a saturated carbon	-28.8
C#Cc1nc(N)c[nH]1 + chlorine (ClCl) ⇌ C#Cc1nc(N)c(Cl)[nH]1 + hydrogen chloride (Cl)	chlorination of the aromatic ring	-26.3
C#Cc1nc(N)c[nH]1 + nitric acid (O[N+](=O)[O-]) ⇌ C#Cc1nc(N)c([N+](=O)[O-])[nH]1 + water (O)	nitration of the aromatic ring with nitric acid	-34.2
C#Cc1nc(N)c[nH]1 + hydrogen ([H][H]) ⇌ C=Cc1nc(N)c[nH]1	hydrogenation of the C#C bond to C=C	-44.0
C#Cc1nc(N)c[nH]1 + methane (C) ⇌ acetylene (C#C) + Cc1nc(N)c[nH]1	exchange of groups with methane	5.2
CC(=O)C=CCC#N + hydrogen ([H][H]) ⇌ CC(O)C=CCC#N	hydrogenation of the C=O bond	-12.6
CC(=O)C=CCC#N + methanol (CO) ⇌ COC(C)(O)C=CCC#N	addition of methanol to the carbonyl group	-6.9
CC(=O)C=CCC#N + chlorine (ClCl) ⇌ N#CCC=CC(=O)CCl + hydrogen chloride (Cl)	chlorination of a saturated carbon	-24.3
CC(=O)C=CCC#N + methane (C) ⇌ CC=CCC#N + acetaldehyde (CC=O)	exchange of groups with methane	9.3
CC(=O)C=CCC#N + water (O) ⇌ CC(O)(O)C=CCC#N	hydration of the carbonyl group	-3.7
CC(=O)C=CCC#N + bromine (BrBr) ⇌ CC(=O)C(Br)C(Br)CC#N	addition of bromine to the C=C bond	-23.9
CC(=O)C=CCC#N + 1,3-butadiene (C=CC=C) ⇌ CC(=O)C1CC=CCC1CC#N	Diels-Alder reaction with 1,3-butadiene	-40.7
CC(=O)C=CCC#N + hydrogen ([H][H]) ⇌ CC(=O)CCCC#N	hydrogenation of the C=C bond	-30.2
O=C(CO)ON=CF + methane (C) ⇌ CC(=O)ON=CF + methanol (CO)	exchange of groups with methane	4.4
O=C(CO)ON=CF ⇌ O=CC(=O)ON=CF + hydrogen ([H][H])	loss of hydrogen from the alcohol	26.4
O=C(CO)ON=CF + hydrogen ([H][H]) ⇌ O=C(CO)ONCF	hydrogenation of the C=N bond	-21.8
O=C(CO)ON=CF + methane (C) ⇌ ethanol (CCO) + O=CON=CF	exchange of groups with methane	8.0
O=C(CO)ON=CF + chlorine (ClCl) ⇌ O=C(ON=CF)C(O)Cl + hydrogen chloride (Cl)	chlorination of a saturated carbon	-29.4
COc1oncc1CO ⇌ COc1oncc1C=O + hydrogen ([H][H])	loss of hydrogen from the alcohol	13.2
COc1oncc1CO + chlorine (ClCl) ⇌ COc1onc(Cl)c1CO + hydrogen chloride (Cl)	chlorination of the aromatic ring	-27.4
COc1oncc1CO + chlorine (ClCl) ⇌ OCc1cnoc1OCCl + hydrogen chloride (Cl)	chlorination of a saturated carbon	-28.7
COc1oncc1CO + chlorine (ClCl) ⇌ COc1oncc1C(O)Cl + hydrogen chloride (Cl)	chlorination of a saturated carbon	-32.3
COc1oncc1CO + nitric acid (O[N+](=O)[O-]) ⇌ COc1onc([N+](=O)[O-])c1CO + water (O)	nitration of the aromatic ring with nitric acid	-23.8
CSc1cccnn1 + chlorine (ClCl) ⇌ CSc1nnccc1Cl + hydrogen chloride (Cl)	chlorination of the aromatic ring	-28.4
CSc1cccnn1 + nitric acid (O[N+](=O)[O-]) ⇌ CSc1cc([N+](=O)[O-])cnn1 + water (O)	nitration of the aromatic ring with nitric acid	-25.8
CSc1cccnn1 + chlorine (ClCl) ⇌ CSc1cc(Cl)cnn1 + hydrogen chloride (Cl)	chlorination of the aromatic ring	-28.3
CSc1cccnn1 + chlorine (ClCl) ⇌ ClCSc1cccnn1 + hydrogen chloride (Cl)	chlorination of a saturated carbon	-25.2
CSc1cccnn1 + hydrogen peroxide (OO) ⇌ CS(=O)c1cccnn1 + water (O)	oxidation of the sulfur atom with hydrogen peroxide	-48.1
CSc1cccnn1 + nitric acid (O[N+](=O)[O-]) ⇌ CSc1nnccc1[N+](=O)[O-] + water (O)	nitration of the aromatic ring with nitric acid	-20.5
CC(=O)OC(N)(O)CO ⇌ CC(=O)OC(N)=CO + water (O)	loss of water	21.5
CC(=O)OC(N)(O)CO + methane (C) ⇌ CC(=O)OC(N)O + ethanol (CCO)	exchange of groups with methane	7.7
CC(=O)OC(N)(O)CO + chlorine (ClCl) ⇌ CC(=O)OC(N)(O)C(O)Cl + hydrogen chloride (Cl)	chlorination of a saturated carbon	-31.8
CC(=O)OC(N)(O)CO ⇌ CC(=O)OC(N)(O)C=O + hydrogen ([H][H])	loss of hydrogen from the alcohol	22.9
CC(=O)OC(N)(O)CO + chlorine (ClCl) ⇌ NC(O)(CO)OC(=O)CCl + hydrogen chloride (Cl)	chlorination of a saturated carbon	-22.7
CC(=O)OC(N)(O)CO + water (O) ⇌ acetic acid (CC(=O)O) + NC(O)(O)CO	hydrolysis of the C(=O)-O bond	0.5